A relaxed molecule: calculated positions (Å); atoms in the order of the SMILES, hydrogens last

C=C(C)C/C(Br)=N/C:

18
C=C(C)C/C(Br)=N/C
C 0.641 2.245 -1.469
C 0.147 1.473 -0.501
C -1.293 1.506 -0.090
C 1.033 0.524 0.262
C 0.542 -0.894 0.227
Br 0.582 -1.658 -1.574
N 0.145 -1.532 1.223
C -0.315 -2.903 1.128
H 1.682 2.189 -1.755
H 0.012 2.945 -2.002
H -1.387 1.721 0.976
H -1.766 0.538 -0.262
H -1.842 2.260 -0.650
H 2.045 0.554 -0.140
H 1.061 0.801 1.317
H -1.084 -3.003 0.362
H -0.716 -3.207 2.090
H 0.514 -3.557 0.863